Tautomeric equilibria, computed (gas phase, 298.15 K, machine-learned potential, ±0.02 eV)

tautomer A	tautomer B	ΔH (A to B) (eV)	ΔG (A to B) (eV)
C=C(O)OC(C)CCCO	CC(=O)OC(C)CCCO	-1.100	-1.115
C=C(O)OC(C)CCCl	CC(=O)OC(C)CCCl	-1.144	-1.169
C=C(O)OC(C)CS(C)(=O)=O	CC(=O)OC(C)CS(C)(=O)=O	-1.169	-1.162